Acidities, calculated (gas phase, 298.15 K, ±0.5 kcal/mol)

CC#CCC(N)(O)c1ccc(Cl)cc1:

| ion formed | atom | deprotonation enthalpy (kcal/mol) |
| --- | --- | --- |
| CC#CCC(N)([O-])c1ccc(Cl)cc1 | O | 358.4 |
| CC#CCC([NH-])(O)c1ccc(Cl)cc1 | N | 372.5 |

C=CCNC(=O)NOC:

| ion formed | atom | deprotonation enthalpy (kcal/mol) |
| --- | --- | --- |
| C=CCNC(=O)[N-]OC | N | 353.9 |
| C=CC[N-]C(=O)NOC | N | 355.3 |